# Conformers, calculated (gas phase, atoms numbered as in the SMILES, hydrogens last, ±0.1 kcal/mol)

## C[P@](CCl)O[C@H](c1ccccc1)c1ccc[nH]1

conformer: shape | energy above the lowest (kcal/mol)
1: C1-P2-C3-Cl4 73°; C1-P2-O5-C6 -159°; P2-O5-C6-C7 -70°; O5-C6-C7-C8 -68°; O5-C6-C13-C14 153° | 0.00
2: C1-P2-C3-Cl4 75°; C1-P2-O5-C6 -161°; P2-O5-C6-C7 75°; O5-C6-C7-C8 -162°; O5-C6-C13-C14 -93° | 0.08
3: C1-P2-C3-Cl4 -175°; C1-P2-O5-C6 -104°; P2-O5-C6-C7 -165°; O5-C6-C7-C8 -158°; O5-C6-C13-C14 -106° | 0.10
4: C1-P2-C3-Cl4 -51°; C1-P2-O5-C6 -165°; P2-O5-C6-C7 80°; O5-C6-C7-C8 14°; O5-C6-C13-C14 -89° | 0.26
5: C1-P2-C3-Cl4 73°; C1-P2-O5-C6 -159°; P2-O5-C6-C7 -75°; O5-C6-C7-C8 -66°; O5-C6-C13-C14 -25° | 1.32

## C[P@](CCl)O[C@@H](c1ccccc1)c1ccc[nH]1

1: C1-P2-C3-Cl4 -172°; C1-P2-O5-C6 -121°; P2-O5-C6-C7 89°; O5-C6-C7-C8 50°; O5-C6-C13-C14 -137° | 0.00
2: C1-P2-C3-Cl4 -173°; C1-P2-O5-C6 -126°; P2-O5-C6-C7 90°; O5-C6-C7-C8 -137°; O5-C6-C13-C14 -131° | 0.02
3: C1-P2-C3-Cl4 -53°; C1-P2-O5-C6 -160°; P2-O5-C6-C7 88°; O5-C6-C7-C8 57°; O5-C6-C13-C14 -149° | 0.20
4: C1-P2-C3-Cl4 75°; C1-P2-O5-C6 -161°; P2-O5-C6-C7 176°; O5-C6-C7-C8 -163°; O5-C6-C13-C14 -88° | 0.58
5: C1-P2-C3-Cl4 -176°; C1-P2-O5-C6 -114°; P2-O5-C6-C7 -175°; O5-C6-C7-C8 -176°; O5-C6-C13-C14 130° | 2.66

## C/N=C(/C[N+](=O)[O-])C1CCC1

1: N2-C3-C4-N5 -128°; C3-C4-N5-O6 28°; N2-C3-C8-C9 -169° | 0.00
2: N2-C3-C4-N5 120°; C3-C4-N5-O6 158°; N2-C3-C8-C9 79° | 0.28
3: N2-C3-C4-N5 -107°; C3-C4-N5-O6 11°; N2-C3-C8-C9 68° | 0.29

## C/N=C(\C[N+](=O)[O-])C1CCC1

1: N2-C3-C4-N5 92°; C3-C4-N5-O6 -63°; N2-C3-C8-C9 -4° | 0.00
2: N2-C3-C4-N5 -115°; C3-C4-N5-O6 -111°; N2-C3-C8-C9 -6° | 0.18
3: N2-C3-C4-N5 -99°; C3-C4-N5-O6 -90°; N2-C3-C8-C9 2° | 0.56
4: N2-C3-C4-N5 -116°; C3-C4-N5-O6 77°; N2-C3-C8-C9 -10° | 0.88
5: N2-C3-C4-N5 -109°; C3-C4-N5-O6 66°; N2-C3-C8-C9 -148° | 1.68